**Calculated bond lengths and angles of C[C@@](CC[C@@]1(F)CCCOC1)(C[N+](=O)[O-])c1ccccc1 (gas phase, atoms numbered as in the SMILES, hydrogens last)**

bond: length (Å)
C1-C2: 1.528
C2-C3: 1.542
C3-C4: 1.524
C4-C5: 1.520
C5-F6: 1.403
C5-C7: 1.520
C7-C8: 1.525
C8-C9: 1.516
C9-O10: 1.417
O10-C11: 1.407
C2-C12: 1.543
C12-N13: 1.493
N13=O14: 1.222
N13-O15: 1.223
C2-C16: 1.529
C16:C17: 1.394
C17:C18: 1.393
C18:C19: 1.387
C19:C20: 1.392
C20:C21: 1.388
C11-C5: 1.522
C21:C16: 1.400
C1-H22: 1.088
C1-H23: 1.088
C1-H24: 1.089
C3-H25: 1.091
C3-H26: 1.091
C4-H27: 1.092
C4-H28: 1.092
C7-H29: 1.089
C7-H30: 1.094
C8-H31: 1.090
C8-H32: 1.091
C9-H33: 1.087
C9-H34: 1.099
C11-H35: 1.089
C11-H36: 1.099
C12-H37: 1.085
C12-H38: 1.086
C17-H39: 1.079
C18-H40: 1.081
C19-H41: 1.080
C20-H42: 1.081
C21-H43: 1.082

angle: value (degrees)
C1-C2-C3: 110.0
C1-C2-C12: 109.3
C1-C2-C16: 112.5
C3-C2-C12: 109.9
C3-C2-C16: 110.4
C12-C2-C16: 104.6
C2-C3-C4: 113.6
C3-C4-C5: 113.4
C4-C5-F6: 107.6
C4-C5-C7: 114.2
C4-C5-C11: 109.9
F6-C5-C7: 107.3
F6-C5-C11: 107.0
C7-C5-C11: 110.5